# Computed vibrations (gas phase, harmonic)

## NCOC(=O)COO, C3H7NO4

Harmonic vibrations (cm^-1): 44, 83, 130, 145, 211, 312, 340, 395, 436, 493, 515, 594, 747, 793, 860, 907, 933, 961, 1040, 1116, 1202, 1258, 1261, 1283, 1390, 1397, 1420, 1440, 1453, 1518, 1682, 1784, 3053, 3101, 3118, 3163, 3546, 3638, 3697
Zero-point energy: 73.6 kcal/mol
Entropy at 298.15 K (vibrations below 60 cm^-1 counted as 60): 386.4 J/(mol K)
Rotational constants (GHz): 6.518, 0.931, 0.863

## O=S(=O)(Nc1ccn[nH]1)[C@H]1C[C@H]2CCSC[C@@H]2C1, C11H17N3O2S2

Harmonic vibrations (cm^-1): 29, 38, 58, 72, 105, 154, 157, 199, 209, 243, 261, 273, 292, 323, 336, 350, 364, 376, 420, 478, 488, 515, 556, 582, 594, 647, 668, 682, 698, 732, 759, 770, 782, 790, 837, 890, 896, 900, 914, 931, 950, 965, 1002, 1020, 1050, 1060, 1063, 1083, 1090, 1099, 1121, 1133, 1150, 1163, 1174, 1188, 1231, 1244, 1248, 1274, 1277, 1295, 1303, 1307, 1318, 1324, 1330, 1339, 1354, 1368, 1399, 1401, 1412, 1416, 1469, 1470, 1475, 1486, 1499, 1506, 1534, 1623, 2980, 3024, 3026, 3035, 3038, 3051, 3070, 3074, 3080, 3096, 3104, 3108, 3124, 3253, 3270, 3629, 3647
Zero-point energy: 180.4 kcal/mol
Entropy at 298.15 K (vibrations below 60 cm^-1 counted as 60): 537.5 J/(mol K)
Rotational constants (GHz): 0.513, 0.285, 0.221

## O=S(=O)(Nc1ccn[nH]1)[C@H]1C[C@@H]2CCSC[C@@H]2C1, C11H17N3O2S2

Harmonic vibrations (cm^-1): 19, 38, 43, 50, 98, 136, 153, 174, 204, 223, 274, 297, 321, 330, 344, 358, 385, 411, 441, 480, 527, 570, 582, 595, 624, 643, 668, 693, 697, 750, 769, 782, 784, 793, 862, 889, 891, 896, 920, 932, 938, 942, 966, 1005, 1013, 1048, 1056, 1057, 1079, 1101, 1123, 1127, 1156, 1172, 1190, 1195, 1224, 1248, 1249, 1256, 1290, 1294, 1296, 1305, 1311, 1329, 1330, 1346, 1369, 1380, 1397, 1399, 1406, 1417, 1469, 1470, 1475, 1484, 1492, 1507, 1536, 1622, 3025, 3029, 3039, 3046, 3047, 3069, 3071, 3079, 3083, 3098, 3104, 3111, 3116, 3255, 3272, 3600, 3651
Zero-point energy: 180.7 kcal/mol
Entropy at 298.15 K (vibrations below 60 cm^-1 counted as 60): 539.4 J/(mol K)
Rotational constants (GHz): 0.673, 0.198, 0.172

## O=C1CC[C@H](Br)C[C@H]1C(F)(F)F, C7H8BrF3O

Harmonic vibrations (cm^-1): 54, 69, 94, 146, 170, 189, 270, 320, 327, 334, 395, 449, 516, 524, 558, 582, 621, 700, 751, 776, 846, 881, 923, 967, 987, 1058, 1076, 1100, 1140, 1160, 1177, 1192, 1220, 1258, 1273, 1307, 1328, 1345, 1357, 1374, 1386, 1429, 1477, 1486, 1499, 1789, 3030, 3039, 3049, 3062, 3110, 3122, 3126, 3132
Zero-point energy: 92.3 kcal/mol
Entropy at 298.15 K (vibrations below 60 cm^-1 counted as 60): 442.9 J/(mol K)
Rotational constants (GHz): 1.145, 0.426, 0.360

## CC(=O)C[C@H](O)[C@@H](O)F, C5H9FO3

Harmonic vibrations (cm^-1): 33, 76, 97, 113, 153, 260, 310, 322, 338, 463, 490, 525, 544, 595, 616, 741, 836, 854, 919, 982, 993, 1040, 1108, 1132, 1185, 1198, 1223, 1242, 1328, 1364, 1384, 1400, 1407, 1439, 1457, 1473, 1486, 1487, 1761, 3034, 3047, 3051, 3081, 3099, 3118, 3168, 3756, 3780
Zero-point energy: 90.8 kcal/mol
Entropy at 298.15 K (vibrations below 60 cm^-1 counted as 60): 411.2 J/(mol K)
Rotational constants (GHz): 3.578, 0.825, 0.769

## CC(C)[C@H](CO)CF, C6H13FO

Harmonic vibrations (cm^-1): 41, 84, 128, 184, 230, 233, 244, 256, 326, 378, 388, 438, 496, 619, 811, 887, 930, 960, 970, 978, 1012, 1046, 1110, 1145, 1155, 1191, 1199, 1236, 1261, 1298, 1304, 1354, 1379, 1398, 1407, 1424, 1428, 1454, 1493, 1505, 1511, 1518, 1522, 1542, 3018, 3028, 3030, 3037, 3048, 3074, 3079, 3100, 3106, 3118, 3127, 3140, 3866
Zero-point energy: 117.6 kcal/mol
Entropy at 298.15 K (vibrations below 60 cm^-1 counted as 60): 403.9 J/(mol K)
Rotational constants (GHz): 2.390, 1.541, 1.074